**Reaction enthalpies from bond strengths, calculated (isolated molecules, 298.15 K, bond dissociation enthalpies in kJ/mol, machine-learned potential, ±2 kJ/mol)**

CNC(=O)C(N)c1ccco1 + Cl (hydrogen chloride) -> CNC(=O)C(N)(Cl)c1ccco1 + [H][H] (hydrogen)
Broken: C-H in CNC(=O)C(N)c1ccco1 305, Cl-H in Cl (hydrogen chloride) 431
Formed: C-Cl in CNC(=O)C(N)(Cl)c1ccco1 251, H-H in [H][H] (hydrogen) 435
ΔH = 736 - 686 = 50 kJ/mol